Calculated vibrations (isolated molecules, harmonic):

O=C[C@@H]1CC[C@H](F)CC1, C7H11FO:

Harmonic vibrations (cm^-1): 54, 86, 192, 198, 286, 345, 369, 385, 435, 502, 560, 690, 785, 841, 862, 893, 947, 964, 986, 998, 1059, 1092, 1107, 1109, 1167, 1189, 1220, 1239, 1294, 1314, 1333, 1374, 1379, 1386, 1403, 1403, 1412, 1420, 1476, 1488, 1492, 1506, 1780, 2897, 3037, 3038, 3040, 3042, 3054, 3074, 3088, 3092, 3098, 3101
Zero-point energy: 452 kJ/mol
Entropy at 298.15 K (vibrations below 60 cm^-1 counted as 60): 381.1 J/(mol K)
Rotational constants (GHz): 3.358, 0.996, 0.904

O=C[C@@H]1CC[C@@H](F)CC1, C7H11FO:

Harmonic vibrations (cm^-1): 83, 120, 163, 190, 287, 354, 380, 387, 487, 535, 651, 728, 776, 782, 838, 888, 922, 943, 980, 1006, 1048, 1059, 1066, 1134, 1137, 1182, 1205, 1225, 1301, 1318, 1359, 1367, 1377, 1383, 1403, 1408, 1412, 1424, 1478, 1486, 1492, 1502, 1777, 2900, 3011, 3035, 3047, 3056, 3058, 3076, 3094, 3102, 3103, 3112
Zero-point energy: 452 kJ/mol
Entropy at 298.15 K (vibrations below 60 cm^-1 counted as 60): 374.3 J/(mol K)
Rotational constants (GHz): 2.880, 1.256, 1.126

O=C[C@@H]1CC[C@H](c2ccccc2)CC1, C13H16O:

Harmonic vibrations (cm^-1): 31, 54, 59, 123, 166, 209, 263, 289, 334, 363, 393, 413, 418, 462, 504, 524, 563, 628, 678, 713, 738, 799, 800, 846, 860, 888, 909, 931, 952, 977, 990, 996, 1006, 1018, 1051, 1057, 1085, 1099, 1110, 1114, 1142, 1169, 1175, 1204, 1206, 1215, 1243, 1288, 1308, 1316, 1333, 1345, 1359, 1372, 1377, 1386, 1394, 1408, 1419, 1481, 1488, 1494, 1500, 1508, 1535, 1629, 1652, 1779, 2890, 3016, 3020, 3031, 3034, 3038, 3053, 3078, 3080, 3085, 3096, 3175, 3182, 3192, 3203, 3210
Zero-point energy: 685 kJ/mol
Entropy at 298.15 K (vibrations below 60 cm^-1 counted as 60): 457.1 J/(mol K)
Rotational constants (GHz): 1.357, 0.388, 0.373

O=C[C@@H]1CC[C@@H](c2ccccc2)CC1, C13H16O:

Harmonic vibrations (cm^-1): 36, 48, 75, 99, 167, 210, 234, 249, 290, 305, 394, 411, 446, 452, 478, 538, 628, 631, 702, 712, 772, 776, 801, 820, 857, 894, 910, 925, 945, 960, 986, 999, 1004, 1019, 1045, 1052, 1070, 1076, 1094, 1123, 1142, 1173, 1181, 1200, 1224, 1244, 1265, 1273, 1310, 1313, 1332, 1335, 1347, 1364, 1372, 1377, 1405, 1406, 1425, 1485, 1488, 1490, 1495, 1505, 1533, 1631, 1653, 1778, 2902, 2984, 3005, 3018, 3021, 3026, 3040, 3070, 3078, 3082, 3095, 3169, 3172, 3185, 3194, 3206
Zero-point energy: 683 kJ/mol
Entropy at 298.15 K (vibrations below 60 cm^-1 counted as 60): 460.3 J/(mol K)
Rotational constants (GHz): 2.332, 0.293, 0.291